Conformers (computed, gas phase, atoms numbered as in the SMILES, hydrogens last, from a machine-learned potential, ±0.1 kcal/mol)

**CCc1cc(/N=C\c2oncc2C(F)F)ncn1**

conformer: shape | relative energy (kcal/mol)
1: C1-C2-C3-C4 102°; C4-C5-N6-C7 -127°; N6-C7-C8-O9 -152°; C11-C12-C13-F14 -8° | 0.00
2: C1-C2-C3-C4 -108°; C4-C5-N6-C7 -129°; N6-C7-C8-O9 -151°; C11-C12-C13-F14 -10° | 0.27
3: C1-C2-C3-C4 -112°; C4-C5-N6-C7 122°; N6-C7-C8-O9 -28°; C11-C12-C13-F14 -147° | 1.00

**CCc1cc(NC(=O)N2CCCCSC2)on1**

1: C1-C2-C3-C4 -64°; C4-C5-N6-C7 -10°; C5-N6-C7-O8 1°; N6-C7-N9-C10 165° | 0.00
2: C1-C2-C3-C4 -59°; C4-C5-N6-C7 3°; C5-N6-C7-O8 -1°; N6-C7-N9-C10 12° | 1.98
3: C1-C2-C3-C4 61°; C4-C5-N6-C7 -1°; C5-N6-C7-O8 -2°; N6-C7-N9-C10 7° | 2.04
4: C1-C2-C3-C4 -62°; C4-C5-N6-C7 -1°; C5-N6-C7-O8 -1°; N6-C7-N9-C10 7° | 2.05
5: C1-C2-C3-C4 63°; C4-C5-N6-C7 10°; C5-N6-C7-O8 0°; N6-C7-N9-C10 -158° | 3.14

**CCc1cc(NC(=O)Nc2cccc3ccccc23)c[nH]1**

1: C1-C2-C3-C4 -116°; C4-C5-N6-C7 -73°; C5-N6-C7-O8 167°; N6-C7-N9-C10 -179°; C7-N9-C10-C11 18° | 0.00
2: C1-C2-C3-C4 -114°; C4-C5-N6-C7 -176°; C5-N6-C7-O8 -4°; N6-C7-N9-C10 16°; C7-N9-C10-C11 104° | 0.71
3: C1-C2-C3-C4 -107°; C4-C5-N6-C7 176°; C5-N6-C7-O8 6°; N6-C7-N9-C10 -14°; C7-N9-C10-C11 -106° | 0.72
4: C1-C2-C3-C4 -70°; C4-C5-N6-C7 -179°; C5-N6-C7-O8 0°; N6-C7-N9-C10 12°; C7-N9-C10-C11 -71° | 1.47
5: C1-C2-C3-C4 113°; C4-C5-N6-C7 -176°; C5-N6-C7-O8 -1°; N6-C7-N9-C10 -175°; C7-N9-C10-C11 22° | 2.74

**CCc1cc(NC(C)=O)c2[nH]ncc2c1C#N**

1: C1-C2-C3-C4 -91°; C4-C5-N6-C7 -175°; C5-N6-C7-C8 176°; hydrogen bond N11-H···O9 1.88 Å | 0.00
2: C1-C2-C3-C4 -1°; C4-C5-N6-C7 -165°; C5-N6-C7-C8 177°; hydrogen bond N11-H···O9 1.90 Å | 1.11
3: C1-C2-C3-C4 -91°; C4-C5-N6-C7 -1°; C5-N6-C7-C8 -178° | 4.63
4: C1-C2-C3-C4 0°; C4-C5-N6-C7 2°; C5-N6-C7-C8 178° | 5.76

**CCc1cc(NC(N)=O)ccc1CN(C)C**

1: C1-C2-C3-C4 77°; C4-C5-N6-C7 -12°; C5-N6-C7-N8 -178°; N6-C7-N8-H24 -34°; C11-C12-C13-N14 -114° | 0.00
2: C1-C2-C3-C4 -87°; C4-C5-N6-C7 -50°; C5-N6-C7-N8 6°; N6-C7-N8-H24 -166°; C11-C12-C13-N14 -109° | 0.01
3: C1-C2-C3-C4 -88°; C4-C5-N6-C7 -133°; C5-N6-C7-N8 -6°; N6-C7-N8-H24 166°; C11-C12-C13-N14 -109° | 0.06
4: C1-C2-C3-C4 -90°; C4-C5-N6-C7 -175°; C5-N6-C7-N8 178°; N6-C7-N8-H24 34°; C11-C12-C13-N14 -109° | 0.17
5: C1-C2-C3-C4 3°; C4-C5-N6-C7 -18°; C5-N6-C7-N8 -176°; N6-C7-N8-H24 -34°; C11-C12-C13-N14 -107° | 0.75

**CCc1cc(NCB(O)O)cnn1**

1: C1-C2-C3-C4 100°; C4-C5-N6-C7 171°; C5-N6-C7-B8 -171°; N6-C7-B8-O9 -175°; C7-B8-O9-H23 -179° | 0.00
2: C1-C2-C3-C4 -100°; C4-C5-N6-C7 177°; C5-N6-C7-B8 -178°; N6-C7-B8-O9 -179°; C7-B8-O9-H23 180° | 0.01
3: C1-C2-C3-C4 93°; C4-C5-N6-C7 163°; C5-N6-C7-B8 -58°; N6-C7-B8-O9 -24°; C7-B8-O9-H23 178° | 2.14